# Geometry, calculated (isolated molecules, Å, at the energy minimum)

26
C9H14O2S
H -1.7701 -1.7859 -0.8640
H 1.8204 0.1372 4.0518
H -2.3026 0.5302 0.4118
H -1.7178 2.9410 0.7408
C -2.2235 2.0248 -1.2230
O 0.2434 -0.3072 0.2485
H -0.2964 2.7440 -0.3800
H 3.0999 0.1691 2.8029
H -1.4596 -2.3180 -3.2379
C -1.6398 0.9876 -0.3101
H -3.2728 2.2516 -1.1207
C -1.2959 2.4339 -0.1125
H 0.0188 0.6151 -1.5899
C 1.3665 -0.9855 -0.0829
C 2.0396 0.0204 2.9931
S 1.6158 -1.6729 2.5543
C 2.1098 -1.5766 0.8526
H 3.0306 -2.0910 0.6206
H 1.4276 0.6938 2.3958
C -1.1785 -1.1456 -1.5085
H -0.4122 -0.8099 -3.4400
H -1.8478 2.0631 -2.2351
H 1.6398 -0.9950 -1.1319
O 2.6065 -2.5514 3.2208
C -0.5939 0.0702 -0.8618
C -1.0077 -1.4431 -2.7945
SMILES: C=C[C@H](O/C=C\[S@](C)=O)C1CC1

26
C9H14O2S
H -0.9591 2.6371 3.0641
C 0.3768 -0.5317 -1.5533
C -2.6381 1.4697 -1.0915
H -2.4368 -0.1996 0.1706
H 1.8300 -4.0632 0.4506
C -0.5293 0.8882 0.1033
H 1.3373 -1.6804 -3.0489
S 2.4189 -2.2625 -0.9532
H 0.5165 -2.8511 0.3477
H -0.6847 3.2887 1.3885
C -0.3579 1.1059 1.5740
H 0.7947 -4.0017 -1.0065
H 1.5630 2.1693 1.3097
C 1.2565 -3.4197 -0.2124
H -0.7342 0.3024 2.1928
H -0.1318 1.7530 -0.4395
O 0.2656 -0.2686 -0.2299
H -2.1686 2.3346 -1.5425
C -0.4869 2.5037 2.1038
H -0.2953 0.0005 -2.2160
C -1.9596 0.6658 -0.2759
H 1.3011 1.5147 2.9875
C 1.2492 -1.4354 -2.0007
C 0.8590 1.8357 2.0576
O 3.2921 -3.0487 -1.8572
H -3.6783 1.2930 -1.3225
SMILES: C=C[C@H](O/C=C\[S@@](C)=O)C1CC1

24
C7H12O3S2
C 0.2842 3.4837 -1.0914
H 0.0802 -3.4163 1.6364
O 1.4020 -3.9082 -0.7602
H 1.1276 1.1105 -0.1824
S 1.9945 -3.0412 0.2840
H -0.8546 2.1272 -2.2407
H -3.2829 1.1497 0.9107
C 0.5160 -1.2301 -0.9817
H -2.6669 0.5405 -0.6501
H 0.0072 4.3528 -1.6693
H 1.4749 -4.4353 2.1108
C 1.2840 -1.4283 0.0902
C -2.5217 1.2712 0.1446
O -0.0903 -0.0816 -1.3758
S -0.9453 0.9627 0.9402
H 0.3157 -2.0437 -1.6649
C -0.1841 2.2764 -1.4039
C 1.1517 -3.4384 1.8215
H -2.5266 2.2893 -0.2371
H 0.9405 3.6288 -0.2452
H 1.5498 -0.6921 0.8344
H 1.4343 -2.7148 2.5844
C 0.1166 1.0724 -0.5931
O -0.6069 2.1646 1.7385
SMILES: C=C[C@H](O/C=C/[S@@](C)=O)[S@](C)=O

24
C7H12O3S2
H -1.5508 3.5034 0.9422
C 1.0442 -2.3881 -1.1880
C 0.2110 -1.1586 -1.2919
S 0.3959 2.2010 1.3440
H 2.6159 -1.5707 -0.0548
C 0.6020 1.1527 -1.1682
H -1.8927 1.7376 0.8854
S -1.4929 -1.4602 -0.6185
O -2.1615 -0.1350 -0.6682
H 0.4265 3.2279 -0.8786
H -0.3973 -0.8670 1.4097
C -0.9976 -1.7148 1.0854
H -0.4421 -2.6461 1.1688
O 1.0891 3.4101 1.8473
C -1.3687 2.5373 1.4091
H 0.6365 -3.2650 -1.6767
H 0.5984 1.1788 -2.2521
H 2.7654 -3.3656 -0.4951
H -1.6447 2.5703 2.4609
H -1.9226 -1.7738 1.6530
C 0.4867 2.2481 -0.4251
H 0.0082 -0.8979 -2.3363
C 2.2058 -2.4436 -0.5405
O 0.7855 -0.0810 -0.6116
SMILES: C=C[C@H](O/C=C\[S@](C)=O)[S@@](C)=O

24
C7H12O3S2
S -1.9787 1.4022 0.3889
H -3.2966 1.4870 2.3664
H 2.7706 -1.4983 -1.9673
C -3.4429 1.8170 1.3399
C 1.4864 0.0010 -2.7160
H 0.5524 0.5331 -2.6109
C -2.0836 -0.3475 0.6886
H -3.5462 2.8977 1.3022
S 1.9349 -1.2637 0.8781
H 2.8002 0.7286 1.7103
O -0.8178 1.9302 1.1506
O -0.1840 -0.6482 -0.6342
O 3.2225 -1.9589 0.6341
C 1.8297 -0.9723 -1.8751
H -1.0965 -2.2081 0.3882
C 1.0004 -1.4063 -0.7243
H -4.3110 1.3392 0.8885
H 1.2555 1.0158 0.8599
C -1.1401 -1.1439 0.1830
H -2.8642 -0.7509 1.3154
H 2.7757 0.7482 -0.0769
H 0.7763 -2.4770 -0.7818
C 2.2164 0.4995 0.8220
H 2.1407 0.2756 -3.5297
SMILES: C=C[C@H](O/C=C\[S@@](C)=O)[S@](C)=O